## Calculated reaction enthalpies from bond strengths (isolated molecules, 298.15 K, bond dissociation enthalpies in kcal/mol, ±0.4 kcal/mol)

CC=CCO + Br -> OCC=CCBr + [H][H]; broken C-H in CC=CCO 87.5, Br-H in Br 87.2; formed C-Br in OCC=CCBr 56.3, H-H in [H][H] 104.1; ΔH 174.7 - 160.4 = 14.3 kcal/mol

CC(O)C(O)C1CC1 + S -> CC(O)S + OCC1CC1; broken C-C in CC(O)C(O)C1CC1 84.5, S-H in S 90.9; formed C-S in CC(O)S 72.7, C-H in OCC1CC1 94.2; ΔH 175.4 - 166.9 = 8.5 kcal/mol